Heats of reaction (calculated, gas phase, 298.15 K, ±0.6 kcal/mol):

reaction: reaction enthalpy (kcal/mol)
COC(=O)CC=CBr + water, O -> COC(=O)CC(O)CBr: -14.5
COC(=O)CC=CBr + hydrogen bromide, Br -> COC(=O)CC(Br)CBr: -18.6
COC(=O)CC=CBr + water, O -> methanol, CO + O=C(O)CC=CBr: 5.0
COC(=O)CC=CBr + 1,3-butadiene, C=CC=C -> COC(=O)CC1CC=CCC1Br: -43.9
COC(=O)CC=CBr + hydrogen, [H][H] -> COC(=O)CCCBr: -31.8
COC(=O)CC=CBr + chlorine, ClCl -> COC(=O)C(Cl)C=CBr + hydrogen chloride, Cl: -24.4
COC(=O)CC=CBr + water, O -> COC(=O)CCC(O)Br: -15.8
COC(=O)CC=CBr + hydrogen chloride, Cl -> COC(=O)CC=CCl + hydrogen bromide, Br: 1.2
COC(=O)CC=CC#N + water, O -> methanol, CO + N#CC=CCC(=O)O: 5.2
COC(=O)CC=CC#N + bromine, BrBr -> COC(=O)CC(Br)C(Br)C#N: -20.5
COC(=O)CC=CC#N + water, O -> COC(=O)CC(O)CC#N: -12.5
COC(=O)CC=CC#N + hydrogen bromide, Br -> COC(=O)CC(Br)CC#N: -15.8
COC(=O)CC=CC#N + water, O -> COC(=O)CCC(O)C#N: -7.5
COC(=O)CC=CC#N + water, O -> COC(=O)CC=CC(N)=O: -17.1
COC(=O)CC=CC#N + hydrogen chloride, Cl -> COC(=O)CCC(Cl)C#N: -9.8
COC(=O)CC=CC#N + chlorine, ClCl -> N#CC=CCC(=O)OCCl + hydrogen chloride, Cl: -27.6
COC(=O)CC=CC=O + methylamine, CN -> CN=CC=CCC(=O)OC + water, O: -5.7
COC(=O)CC=CC=O + hydrogen chloride, Cl -> COC(=O)CCC(Cl)C=O: -12.0
COC(=O)CC=CC=O + methane, C -> C=CCC(=O)OC + acetaldehyde, CC=O: 6.9
COC(=O)CC=CC=O + methane, C -> formaldehyde, C=O + CC=CCC(=O)OC: 12.6
COC(=O)CC=CC=O + hydrogen bromide, Br -> COC(=O)CC(Br)CC=O: -14.3
COC(=O)CC=CC=O + bromine, BrBr -> COC(=O)CC(Br)C(Br)C=O: -23.5
COC(=O)CC=CC=O + water, O -> COC(=O)CC(O)CC=O: -11.0
COC(=O)CC=CC=O + hydrogen chloride, Cl -> COC(=O)CC(Cl)CC=O: -12.4
COC(=O)CC=CCN + water, O -> methanol, CO + NCC=CCC(=O)O: 3.8
COC(=O)CC=CCN + chlorine, ClCl -> NCC=CCC(=O)OCCl + hydrogen chloride, Cl: -26.7
COC(=O)CC=CCN + chlorine, ClCl -> COC(=O)CC=CC(N)Cl + hydrogen chloride, Cl: -33.8
COC(=O)CC=CCN + water, O -> COC(=O)CCC(O)CN: -13.0
COC(=O)CC=CCN + water, O -> COC(=O)CC(O)CCN: -14.5
COC(=O)CC=CCN + 1,3-butadiene, C=CC=C -> COC(=O)CC1CC=CCC1CN: -40.3
COC(=O)CC=CCN + hydrogen, [H][H] -> COC(=O)CCCCN: -29.0
COC(=O)CC=CCN + methane, C -> CC=CCC(=O)OC + methylamine, CN: 4.2
COC(=O)CC=CCO + hydrogen chloride, Cl -> COC(=O)CC(Cl)CCO: -15.6
COC(=O)CC=CCO + methane, C -> allyl alcohol, C=CCO + CCC(=O)OC: 4.5
COC(=O)CC=CCO + water, O -> methanol, CO + O=C(O)CC=CCO: 5.3
COC(=O)CC=CCO + hydrogen, [H][H] -> COC(=O)CCCCO: -28.9
COC(=O)CC=CCO + hydrogen chloride, Cl -> COC(=O)CCC(Cl)CO: -19.4
COC(=O)CC=CCO + water, O -> COC(=O)CC(O)CCO: -15.3
COC(=O)CC=CCO -> COC(=O)CC=CC=O + hydrogen, [H][H]: 14.4
COC(=O)CC=CCO + chlorine, ClCl -> COC(=O)CC=CC(O)Cl + hydrogen chloride, Cl: -33.9
COC(=O)CC=CF + methane, C -> C=CF + CCC(=O)OC: 3.3
COC(=O)CC=CF + 1,3-butadiene, C=CC=C -> COC(=O)CC1CC=CCC1F: -43.8
COC(=O)CC=CF + hydrogen, [H][H] -> COC(=O)CCCF: -30.3
COC(=O)CC=CF + bromine, BrBr -> COC(=O)CC(Br)C(F)Br: -27.4
COC(=O)CC=CF + water, O -> COC(=O)CCC(O)F: -21.5
COC(=O)CC=CF + hydrogen bromide, Br -> COC(=O)CCC(F)Br: -18.4
COC(=O)CC=CF + water, O -> methanol, CO + O=C(O)CC=CF: 4.9
COC(=O)CC=CF + hydrogen chloride, Cl -> COC(=O)CC(Cl)CF: -14.5
COC(=O)CC=CN + water, O -> COC(=O)CC(O)CN: -7.5
COC(=O)CC=CN + chlorine, ClCl -> COC(=O)C(Cl)C=CN + hydrogen chloride, Cl: -25.5
COC(=O)CC=CN + water, O -> COC(=O)CCC(N)O: -10.9
COC(=O)CC=CN + hydrogen chloride, Cl -> COC(=O)CCC(N)Cl: -15.2
COC(=O)CC=CN + bromine, BrBr -> COC(=O)CC(Br)C(N)Br: -28.0
COC(=O)CC=CN + water, O -> methanol, CO + NC=CCC(=O)O: 5.1
COC(=O)CC=CN + hydrogen bromide, Br -> COC(=O)CCC(N)Br: -17.2
COC(=O)CC=CO + methane, C -> CCC=CO + methyl formate, COC=O: 10.9
COC(=O)CC=CO + water, O -> COC(=O)CC(O)CO: -10.0
COC(=O)CC=CO + hydrogen, [H][H] -> COC(=O)CCCO: -25.4
COC(=O)CC=CO + hydrogen chloride, Cl -> COC(=O)CC(Cl)CO: -11.6
COC(=O)CC=CO + hydrogen bromide, Br -> COC(=O)CCC(O)Br: -17.5
COC(=O)CC=CO + bromine, BrBr -> COC(=O)CC(Br)C(O)Br: -27.0
COC(=O)CC=CO + water, O -> COC(=O)CCC(O)O: -16.9
COC(=O)CC=CO + hydrogen bromide, Br -> COC(=O)CC(Br)CO: -13.6
COC(=O)CC=CS + 1,3-butadiene, C=CC=C -> COC(=O)CC1CC=CCC1S: -41.0
COC(=O)CC=CS + hydrogen bromide, Br -> COC(=O)CC(Br)CS: -17.2
COC(=O)CC=CS + hydrogen chloride, Cl -> COC(=O)CC(Cl)CS: -14.8
COC(=O)CC=CS + chlorine, ClCl -> O=C(CC=CS)OCCl + hydrogen chloride, Cl: -27.2
COC(=O)CC=CS + water, O -> COC(=O)CC(O)CS: -12.7
COC(=O)CC=CS + hydrogen bromide, Br -> COC(=O)CCC(S)Br: -15.4
COC(=O)CC=CS + chlorine, ClCl -> COC(=O)C(Cl)C=CS + hydrogen chloride, Cl: -25.1
COC(=O)CC=CS + bromine, BrBr -> COC(=O)CC(Br)C(S)Br: -25.5
COC(=O)CC=CSC + bromine, BrBr -> COC(=O)CC(Br)C(Br)SC: -26.0
COC(=O)CC=CSC + hydrogen bromide, Br -> COC(=O)CC(Br)CSC: -15.8
COC(=O)CC=CSC + chlorine, ClCl -> COC(=O)C(Cl)C=CSC + hydrogen chloride, Cl: -24.8
COC(=O)CC=CSC + water, O -> COC(=O)CC(O)CSC: -12.3
COC(=O)CC=CSC + water, O -> COC(=O)CCC(O)SC: -12.7
COC(=O)CC=CSC + hydrogen peroxide, OO -> COC(=O)CC=CS(C)=O + water, O: -49.7
COC(=O)CC=CSC + 1,3-butadiene, C=CC=C -> COC(=O)CC1CC=CCC1SC: -39.7
COC(=O)CC=CSC + hydrogen bromide, Br -> COC(=O)CCC(Br)SC: -17.2
COC=CCC(=O)OC + water, O -> COC(=O)CCC(O)OC: -18.0
COC=CCC(=O)OC + water, O -> COCC(O)CC(=O)OC: -10.1
COC=CCC(=O)OC + 1,3-butadiene, C=CC=C -> COC(=O)CC1CC=CCC1OC: -38.8
COC=CCC(=O)OC + water, O -> methanol, CO + COC=CCC(=O)O: 4.8
COC=CCC(=O)OC + chlorine, ClCl -> COC=CC(Cl)C(=O)OC + hydrogen chloride, Cl: -26.8
COC=CCC(=O)OC + hydrogen, [H][H] -> COCCCC(=O)OC: -26.8
COC=CCC(=O)OC + methane, C -> methyl vinyl ether, C=COC + CCC(=O)OC: 2.7
COC=CCC(=O)OC + hydrogen bromide, Br -> COCC(Br)CC(=O)OC: -14.1
COC=CCC(C)C + hydrogen bromide, Br -> COC(Br)CCC(C)C: -17.6
COC=CCC(C)C + chlorine, ClCl -> COC=CC(Cl)C(C)C + hydrogen chloride, Cl: -31.1
COC=CCC(C)C + hydrogen, [H][H] -> COCCCC(C)C: -24.9
COC=CCC(C)C + water, O -> COCC(O)CC(C)C: -8.6
COC=CCC(C)C + bromine, BrBr -> COC(Br)C(Br)CC(C)C: -28.8
COC=CCC(C)C + 1,3-butadiene, C=CC=C -> COC1CC=CCC1CC(C)C: -36.9
COC=CCC(C)C + methane, C -> isobutane, CC(C)C + CC=COC: 2.8
COC=CCC(C)C + hydrogen chloride, Cl -> COCC(Cl)CC(C)C: -11.4